Electron affinities of radicals, computed (gas phase, 298.15 K, from a machine-learned potential, ±0.5 kcal/mol)

radical: anion, electron affinity (kcal/mol)
[CH2]C(=O)N1CCOC(CN)C1: [CH2-]C(=O)N1CCOC(CN)C1, 42.6
CC(=O)N1CCOC(C[NH])C1: CC(=O)N1CCOC(C[NH-])C1, 28.9
[CH2]C(=O)N1CCOC(CO)C1: [CH2-]C(=O)N1CCOC(CO)C1, 44.2
CC(=O)N1CCOC(C[O])C1: CC(=O)N1CCOC(C[O-])C1, 57.4
[CH2]C(=O)N1CCOC(Cc2ccccc2)C1: [CH2-]C(=O)N1CCOC(Cc2ccccc2)C1, 41.6
[CH2]C(=O)N1CCOC(F)C1: [CH2-]C(=O)N1CCOC(F)C1, 43.2
[CH2]C(=O)N1CCOC(N(C)C)C1: [CH2-]C(=O)N1CCOC(N(C)C)C1, 41.1
[CH2]C(=O)N1CCOC(O)C1: [CH2-]C(=O)N1CCOC(O)C1, 46.1
CC(=O)N1CCOC([O])C1: CC(=O)N1CCOC([O-])C1, 65.6